Computed reaction enthalpies from bond strengths (gas phase, 298.15 K, bond dissociation enthalpies in kJ/mol, machine-learned potential, ±2 kJ/mol)

C=Cc1ccc2cccc(CO)c2c1 + OO → OCc1cccc2ccc(O)cc12 + C=CO; broken C-C in C=Cc1ccc2cccc(CO)c2c1 488, O-O in OO 210; formed C-O in OCc1cccc2ccc(O)cc12 470, C-O in C=CO 459; ΔH 698 - 929 = -231 kJ/mol

NN1CCC(CO)CC1=O + O → OCO + NN1CCCCC1=O; broken C-C in NN1CCC(CO)CC1=O 361, O-H in O 496; formed C-O in OCO 413, C-H in NN1CCCCC1=O 415; ΔH 857 - 828 = 29 kJ/mol